**Bond dissociation enthalpy by substituent, calculated (gas phase, 298.15 K, from a machine-learned potential, ±2 kJ/mol)**

substituent	molecule	product	bond dissociation enthalpy (kJ/mol)
dimethylamino	CN(C)c1cccc(OC[N+](=O)[O-])c1	CN(C)c1[c]c(OC[N+](=O)[O-])ccc1 + [H]	465
chloro	O=[N+]([O-])COc1cccc(Cl)c1	O=[N+]([O-])COc1[c]c(Cl)ccc1 + [H]	479
acetoxy	CC(=O)Oc1cccc(OC[N+](=O)[O-])c1	CC(=O)Oc1[c]c(OC[N+](=O)[O-])ccc1 + [H]	470
acetamido	CC(=O)Nc1cccc(OC[N+](=O)[O-])c1	CC(=O)Nc1[c]c(OC[N+](=O)[O-])ccc1 + [H]	467
isopropyl	CC(C)c1cccc(OC[N+](=O)[O-])c1	CC(C)c1[c]c(OC[N+](=O)[O-])ccc1 + [H]	468
benzyl	O=[N+]([O-])COc1cccc(Cc2ccccc2)c1	O=[N+]([O-])COc1[c]c(Cc2ccccc2)ccc1 + [H]	468
mercapto	O=[N+]([O-])COc1cccc(S)c1	O=[N+]([O-])COc1[c]c(S)ccc1 + [H]	482
vinyl	C=Cc1cccc(OC[N+](=O)[O-])c1	C=Cc1[c]c(OC[N+](=O)[O-])ccc1 + [H]	470
amino	Nc1cccc(OC[N+](=O)[O-])c1	Nc1[c]c(OC[N+](=O)[O-])ccc1 + [H]	475
aminomethyl	NCc1cccc(OC[N+](=O)[O-])c1	NCc1[c]c(OC[N+](=O)[O-])ccc1 + [H]	473
cyano	N#Cc1cccc(OC[N+](=O)[O-])c1	N#Cc1[c]c(OC[N+](=O)[O-])ccc1 + [H]	479
phenyl	O=[N+]([O-])COc1cccc(-c2ccccc2)c1	O=[N+]([O-])COc1[c]c(-c2ccccc2)ccc1 + [H]	470
bromo	O=[N+]([O-])COc1cccc(Br)c1	O=[N+]([O-])COc1[c]c(Br)ccc1 + [H]	477
nitro	O=[N+]([O-])COc1cccc([N+](=O)[O-])c1	O=[N+]([O-])COc1[c]c([N+](=O)[O-])ccc1 + [H]	483
ethynyl	C#Cc1cccc(OC[N+](=O)[O-])c1	C#Cc1[c]c(OC[N+](=O)[O-])ccc1 + [H]	477
formyl	O=Cc1cccc(OC[N+](=O)[O-])c1	O=Cc1[c]c(OC[N+](=O)[O-])ccc1 + [H]	481
methoxy	COc1cccc(OC[N+](=O)[O-])c1	COc1[c]c(OC[N+](=O)[O-])ccc1 + [H]	482
carbamoyl	NC(=O)c1cccc(OC[N+](=O)[O-])c1	NC(=O)c1[c]c(OC[N+](=O)[O-])ccc1 + [H]	467
methyl	Cc1cccc(OC[N+](=O)[O-])c1	Cc1[c]c(OC[N+](=O)[O-])ccc1 + [H]	471
methylthio	CSc1cccc(OC[N+](=O)[O-])c1	CSc1[c]c(OC[N+](=O)[O-])ccc1 + [H]	468
hydroxymethyl	O=[N+]([O-])COc1cccc(CO)c1	O=[N+]([O-])COc1[c]c(CO)ccc1 + [H]	474
ethyl	CCc1cccc(OC[N+](=O)[O-])c1	CCc1[c]c(OC[N+](=O)[O-])ccc1 + [H]	470
tert-butyl	CC(C)(C)c1cccc(OC[N+](=O)[O-])c1	CC(C)(C)c1[c]c(OC[N+](=O)[O-])ccc1 + [H]	465
cyclopropyl	O=[N+]([O-])COc1cccc(C2CC2)c1	O=[N+]([O-])COc1[c]c(C2CC2)ccc1 + [H]	475
carboxy	O=C(O)c1cccc(OC[N+](=O)[O-])c1	O=C(O)c1[c]c(OC[N+](=O)[O-])ccc1 + [H]	476
acetyl	CC(=O)c1cccc(OC[N+](=O)[O-])c1	CC(=O)c1[c]c(OC[N+](=O)[O-])ccc1 + [H]	470
methoxycarbonyl	COC(=O)c1cccc(OC[N+](=O)[O-])c1	COC(=O)c1[c]c(OC[N+](=O)[O-])ccc1 + [H]	475
trifluoromethyl	O=[N+]([O-])COc1cccc(C(F)(F)F)c1	O=[N+]([O-])COc1[c]c(C(F)(F)F)ccc1 + [H]	477
methylsulfonyl	CS(=O)(=O)c1cccc(OC[N+](=O)[O-])c1	CS(=O)(=O)c1[c]c(OC[N+](=O)[O-])ccc1 + [H]	478
H	O=[N+]([O-])COc1ccccc1	O=[N+]([O-])COc1[c]cccc1 + [H]	471
fluoro	O=[N+]([O-])COc1cccc(F)c1	O=[N+]([O-])COc1[c]c(F)ccc1 + [H]	484
hydroxy	O=[N+]([O-])COc1cccc(O)c1	O=[N+]([O-])COc1[c]c(O)ccc1 + [H]	485

substituent	molecule	product	bond dissociation enthalpy (kJ/mol)
aminomethyl	CC(C)CC(=O)Nc1cccc(CN)c1	CC(C)CC(=O)Nc1[c]c(CN)ccc1 + [H]	471
formyl	CC(C)CC(=O)Nc1cccc(C=O)c1	CC(C)CC(=O)Nc1[c]c(C=O)ccc1 + [H]	477
chloro	CC(C)CC(=O)Nc1cccc(Cl)c1	CC(C)CC(=O)Nc1[c]c(Cl)ccc1 + [H]	480
isopropyl	CC(C)CC(=O)Nc1cccc(C(C)C)c1	CC(C)CC(=O)Nc1[c]c(C(C)C)ccc1 + [H]	470
methylthio	CSc1cccc(NC(=O)CC(C)C)c1	CSc1[c]c(NC(=O)CC(C)C)ccc1 + [H]	469
carboxy	CC(C)CC(=O)Nc1cccc(C(=O)O)c1	CC(C)CC(=O)Nc1[c]c(C(=O)O)ccc1 + [H]	479
carbamoyl	CC(C)CC(=O)Nc1cccc(C(N)=O)c1	CC(C)CC(=O)Nc1[c]c(C(N)=O)ccc1 + [H]	461
H	CC(C)CC(=O)Nc1ccccc1	CC(C)CC(=O)Nc1[c]cccc1 + [H]	472
trifluoromethyl	CC(C)CC(=O)Nc1cccc(C(F)(F)F)c1	CC(C)CC(=O)Nc1[c]c(C(F)(F)F)ccc1 + [H]	479
cyclopropyl	CC(C)CC(=O)Nc1cccc(C2CC2)c1	CC(C)CC(=O)Nc1[c]c(C2CC2)ccc1 + [H]	472
acetoxy	CC(=O)Oc1cccc(NC(=O)CC(C)C)c1	CC(=O)Oc1[c]c(NC(=O)CC(C)C)ccc1 + [H]	474
tert-butyl	CC(C)CC(=O)Nc1cccc(C(C)(C)C)c1	CC(C)CC(=O)Nc1[c]c(C(C)(C)C)ccc1 + [H]	467
dimethylamino	CC(C)CC(=O)Nc1cccc(N(C)C)c1	CC(C)CC(=O)Nc1[c]c(N(C)C)ccc1 + [H]	465
cyano	CC(C)CC(=O)Nc1cccc(C#N)c1	CC(C)CC(=O)Nc1[c]c(C#N)ccc1 + [H]	480
acetamido	CC(=O)Nc1cccc(NC(=O)CC(C)C)c1	CC(=O)Nc1[c]c(NC(=O)CC(C)C)ccc1 + [H]	474
vinyl	C=Cc1cccc(NC(=O)CC(C)C)c1	C=Cc1[c]c(NC(=O)CC(C)C)ccc1 + [H]	471
methoxycarbonyl	COC(=O)c1cccc(NC(=O)CC(C)C)c1	COC(=O)c1[c]c(NC(=O)CC(C)C)ccc1 + [H]	478
amino	CC(C)CC(=O)Nc1cccc(N)c1	CC(C)CC(=O)Nc1[c]c(N)ccc1 + [H]	476
acetyl	CC(=O)c1cccc(NC(=O)CC(C)C)c1	CC(=O)c1[c]c(NC(=O)CC(C)C)ccc1 + [H]	470
bromo	CC(C)CC(=O)Nc1cccc(Br)c1	CC(C)CC(=O)Nc1[c]c(Br)ccc1 + [H]	478
ethyl	CCc1cccc(NC(=O)CC(C)C)c1	CCc1[c]c(NC(=O)CC(C)C)ccc1 + [H]	473
methyl	Cc1cccc(NC(=O)CC(C)C)c1	Cc1[c]c(NC(=O)CC(C)C)ccc1 + [H]	473
methylsulfonyl	CC(C)CC(=O)Nc1cccc(S(C)(=O)=O)c1	CC(C)CC(=O)Nc1[c]c(S(C)(=O)=O)ccc1 + [H]	481
mercapto	CC(C)CC(=O)Nc1cccc(S)c1	CC(C)CC(=O)Nc1[c]c(S)ccc1 + [H]	473
hydroxymethyl	CC(C)CC(=O)Nc1cccc(CO)c1	CC(C)CC(=O)Nc1[c]c(CO)ccc1 + [H]	476
methoxy	COc1cccc(NC(=O)CC(C)C)c1	COc1[c]c(NC(=O)CC(C)C)ccc1 + [H]	471
fluoro	CC(C)CC(=O)Nc1cccc(F)c1	CC(C)CC(=O)Nc1[c]c(F)ccc1 + [H]	483
nitro	CC(C)CC(=O)Nc1cccc([N+](=O)[O-])c1	CC(C)CC(=O)Nc1[c]c([N+](=O)[O-])ccc1 + [H]	485
hydroxy	CC(C)CC(=O)Nc1cccc(O)c1	CC(C)CC(=O)Nc1[c]c(O)ccc1 + [H]	475
ethynyl	C#Cc1cccc(NC(=O)CC(C)C)c1	C#Cc1[c]c(NC(=O)CC(C)C)ccc1 + [H]	478

substituent	molecule	product	bond dissociation enthalpy (kJ/mol)
ethynyl	C#CCCSC	C#C[CH]CSC + [H]	367
peroxycarboxy	CSCCC(=O)OO	CSC[CH]C(=O)OO + [H]	386
ethyl	CCCCSC	CC[CH]CSC + [H]	408
4-fluorophenyl	CSCCc1ccc(F)cc1	CSC[CH]c1ccc(F)cc1 + [H]	365
carbamoyl	CSCCC(N)=O	CSC[CH]C(N)=O + [H]	387
cyanomethyl	CSCCCC#N	CSC[CH]CC#N + [H]	415
chloro	CSCCCl	CSC[CH]Cl + [H]	405
phosphono	CSCCP(=O)(O)O	CSC[CH]P(=O)(O)O + [H]	415
H	CCSC	[CH2]CSC + [H]	420
fluoromethyl	CSCCCF	CSC[CH]CF + [H]	414
dimethoxyphosphoryloxy	COP(=O)(OC)OCCSC	COP(=O)(OC)O[CH]CSC + [H]	403
fluoro	CSCCF	CSC[CH]F + [H]	411
methylsulfinyl	CSCCS(C)=O	CSC[CH]S(C)=O + [H]	409
acetyl	CSCCC(C)=O	CSC[CH]C(C)=O + [H]	377
amino	CSCCN	CSC[CH]N + [H]	377